**Bond lengths and angles of O=C(Oc1ccccc1)[C@]12CCCC[C@@H]1NCO2 (calculated, isolated molecules, atoms numbered as in the SMILES, hydrogens last)**

bond: length (Å)
- O1=C2: 1.203
- C2-O3: 1.354
- O3-C4: 1.395
- C4:C5: 1.385
- C5:C6: 1.389
- C6:C7: 1.392
- C7:C8: 1.390
- C8:C9: 1.391
- C2-C10: 1.535
- C10-C11: 1.513
- C11-C12: 1.536
- C12-C13: 1.534
- C13-C14: 1.536
- C14-C15: 1.510
- C15-N16: 1.457
- N16-C17: 1.445
- C17-O18: 1.464
- C9:C4: 1.384
- C15-C10: 1.527
- O18-C10: 1.423

angle: value (degrees)
- O1-C2-O3: 123.3
- O1-C2-C10: 125.9
- O3-C2-C10: 110.7
- C2-O3-C4: 117.0
- O3-C4-C5: 120.0
- O3-C4-C9: 118.0
- C5-C4-C9: 121.9
- C4-C5-C6: 118.7
- C5-C6-C7: 120.4
- C6-C7-C8: 120.0
- C7-C8-C9: 120.2
- C8-C9-C4: 118.9
- C2-C10-C11: 112.2
- C2-C10-C15: 112.6